Reaction energies (calculated, isolated molecules, 298.15 K, machine-learned potential, ±3 kJ/mol):

| reaction | type | heat of reaction (kJ/mol) | ΔG (kJ/mol) |
| --- | --- | --- | --- |
| CSN=CC=CC1CO1 + BrBr → CSN=CC(Br)C(Br)C1CO1 | addition of bromine to the C=C bond | -92 | -43 |
| CSN=CC=C[N+](=O)[O-] + Cl → CSN=CC(Cl)C[N+](=O)[O-] | addition of hydrogen chloride to the C=C bond | -46 | -2 |